## Computed conformers (isolated molecules, atoms numbered as in the SMILES, hydrogens last, ±0.4 kJ/mol)

### COCC1C=C1

conformer	shape	relative energy (kJ/mol)
1	C1-O2-C3-C4 177°; O2-C3-C4-C5 144°	0.0
2	C1-O2-C3-C4 68°; O2-C3-C4-C5 -98°	2.0
3	C1-O2-C3-C4 -179°; O2-C3-C4-C5 30°	2.9
4	C1-O2-C3-C4 68°; O2-C3-C4-C5 130°	4.5
5	C1-O2-C3-C4 86°; O2-C3-C4-C5 27°	6.7

### COC[C@H]1C=C1C#N

conformer	shape	relative energy (kJ/mol)
1	C1-O2-C3-C4 -178°; O2-C3-C4-C5 -26°	0.0
2	C1-O2-C3-C4 69°; O2-C3-C4-C5 -158°	1.2
3	C1-O2-C3-C4 -178°; O2-C3-C4-C5 -146°	1.6
4	C1-O2-C3-C4 -70°; O2-C3-C4-C5 98°	3.8
5	C1-O2-C3-C4 -64°; O2-C3-C4-C5 -113°	6.4

### COC[C@H]1C=C1CC(C)=O

conformer	shape	relative energy (kJ/mol)
1	C1-O2-C3-C4 -177°; O2-C3-C4-C5 -139°; C5-C6-C7-C8 -126°; C6-C7-C8-C9 -77°	0.0
2	C1-O2-C3-C4 -68°; O2-C3-C4-C5 -112°; C5-C6-C7-C8 128°; C6-C7-C8-C9 -68°	2.8
3	C1-O2-C3-C4 -177°; O2-C3-C4-C5 -139°; C5-C6-C7-C8 2°; C6-C7-C8-C9 172°	4.2
4	C1-O2-C3-C4 -178°; O2-C3-C4-C5 -140°; C5-C6-C7-C8 6°; C6-C7-C8-C9 -63°	4.6
5	C1-O2-C3-C4 -66°; O2-C3-C4-C5 -122°; C5-C6-C7-C8 -135°; C6-C7-C8-C9 -172°	6.1

### COC[C@H]1C=C1CF

conformer	shape	relative energy (kJ/mol)
1	C1-O2-C3-C4 -178°; O2-C3-C4-C5 -139°; C5-C6-C7-F8 0°	0.0
2	C1-O2-C3-C4 178°; O2-C3-C4-C5 84°; C5-C6-C7-F8 1°	3.6
3	C1-O2-C3-C4 69°; O2-C3-C4-C5 -159°; C5-C6-C7-F8 0°	4.0
4	C1-O2-C3-C4 180°; O2-C3-C4-C5 -36°; C5-C6-C7-F8 -146°	5.0
5	C1-O2-C3-C4 -70°; O2-C3-C4-C5 -127°; C5-C6-C7-F8 -3°	5.3

### COC[C@H]1C=C1NC(C)=O

conformer	shape	relative energy (kJ/mol)
1	C1-O2-C3-C4 -176°; O2-C3-C4-C5 -138°; C5-C6-N7-C8 0°; C6-N7-C8-C9 -2°	0.0
2	C1-O2-C3-C4 -177°; O2-C3-C4-C5 -152°; C5-C6-N7-C8 -171°; C6-N7-C8-C9 2°	1.9
3	C1-O2-C3-C4 -177°; O2-C3-C4-C5 -136°; C5-C6-N7-C8 0°; C6-N7-C8-C9 176°	4.7
4	C1-O2-C3-C4 -179°; O2-C3-C4-C5 -34°; C5-C6-N7-C8 3°; C6-N7-C8-C9 -1°	5.6
5	C1-O2-C3-C4 178°; O2-C3-C4-C5 -45°; C5-C6-N7-C8 172°; C6-N7-C8-C9 2°	5.8

### COc1ccc(C2=C[C@H]2C#N)cc1

conformer	shape	relative energy (kJ/mol)
1	C1-O2-C3-C4 1°; C5-C6-C7-C8 -175°	0.0
2	C1-O2-C3-C4 0°; C5-C6-C7-C8 4°	1.1